Reaction thermochemistry (computed, isolated molecules, 298.15 K, machine-learned potential, ±0.6 kcal/mol)

{"reaction": "CSC1(Cl)CC1Cl + water, O ⇌ CSC1(O)CC1Cl + hydrogen chloride, Cl", "type": "exchange of chlorine for hydroxyl", "reaction_enthalpy_kcal_per_mol": 1.7}
{"reaction": "CSC1(F)CCCN1 + hydrogen peroxide, OO ⇌ CS(=O)C1(F)CCCN1 + water, O", "type": "oxidation of the sulfur atom with hydrogen peroxide", "reaction_enthalpy_kcal_per_mol": -50.6}
{"reaction": "CSC1(N)CC1S + hydrogen, [H][H] ⇌ CSC(N)CCS", "type": "opening of the three-membered ring with hydrogen", "reaction_enthalpy_kcal_per_mol": -34.2}
{"reaction": "CSC1(N)NCOC1C + chlorine, ClCl ⇌ CSC1(N)NCOC1CCl + hydrogen chloride, Cl", "type": "chlorination of a saturated carbon", "reaction_enthalpy_kcal_per_mol": -28.0}
{"reaction": "CSC1(NN)CC1 + hydrogen, [H][H] ⇌ CSC(C)(C)NN", "type": "opening of the three-membered ring with hydrogen", "reaction_enthalpy_kcal_per_mol": -36.0}
{"reaction": "CSC1C(C)CC1CF + chlorine, ClCl ⇌ CSC1C(CF)CC1(C)Cl + hydrogen chloride, Cl", "type": "chlorination of a saturated carbon", "reaction_enthalpy_kcal_per_mol": -33.4}
{"reaction": "CSC1C(NO)C1NO + hydrogen, [H][H] ⇌ CSCC(CNO)NO", "type": "opening of the three-membered ring with hydrogen", "reaction_enthalpy_kcal_per_mol": -35.9}
{"reaction": "CSC1CC(CCO)C1 + hydrogen, [H][H] ⇌ CSC(C)CCCCO", "type": "opening of the four-membered ring with hydrogen", "reaction_enthalpy_kcal_per_mol": -31.9}